Computed reaction energies (gas phase, 298.15 K, ±2 kJ/mol)

reaction	type	ΔH (kJ/mol)
tert-butanol, CC(C)(C)O + methane, C -> ethane, CC + 2-propanol, CC(C)O	exchange of groups with methane	29.0
tert-butanol, CC(C)(C)O -> isobutene, C=C(C)C + water, O	loss of water	53.4
tert-butanol, CC(C)(C)O + chlorine, ClCl -> CC(C)(O)CCl + hydrogen chloride, Cl	chlorination of a saturated carbon	-123.4
CC(C)(C)S + chlorine, ClCl -> CC(C)(S)CCl + hydrogen chloride, Cl	chlorination of a saturated carbon	-120.7
CC(C)(C)S + methane, C -> ethane, CC + CC(C)S	exchange of groups with methane	22.9
CC(C)(C=O)CBr + ammonia, N -> CC(C)(C=O)CN + hydrogen bromide, Br	exchange of bromine for amino	17.3
CC(C)(C=O)CBr + chlorine, ClCl -> CC(C)(C=O)C(Cl)Br + hydrogen chloride, Cl	chlorination of a saturated carbon	-104.3
CC(C)(C=O)CBr + chlorine, ClCl -> CC(C=O)(CCl)CBr + hydrogen chloride, Cl	chlorination of a saturated carbon	-115.7
CC(C)(C=O)CBr + methane, C -> formaldehyde, C=O + CC(C)(C)CBr	exchange of groups with methane	38.8
CC(C)(C=O)CBr + hydrogen chloride, Cl -> CC(C)(C=O)CCl + hydrogen bromide, Br	exchange of bromine for chlorine	8.8
CC(C)(C=O)CBr + hydrogen cyanide, C#N -> CC(C)(CBr)C(O)C#N	addition of hydrogen cyanide to the carbonyl group	-61.8
CC(C)(C=O)CBr + water, O -> CC(C)(CBr)C(O)O	hydration of the carbonyl group	-32.8
CC(C)(C=O)CBr + methanol, CO -> COC(O)C(C)(C)CBr	addition of methanol to the carbonyl group	-52.4
CC(C)(C=O)CC#N + methane, C -> hydrogen cyanide, C#N + CCC(C)(C)C=O	exchange of groups with methane	45.0
CC(C)(C=O)CC#N + hydrogen peroxide, OO -> CC(C)(CC#N)C(=O)O + water, O	oxidation of the C(=O)-H group with hydrogen peroxide	-365.9
CC(C)(C=O)CC#N + methylamine, CN -> CN=CC(C)(C)CC#N + water, O	imine formation with methylamine	-21.0
CC(C)(C=O)CC#N + water, O -> CC(C)(C=O)CC(N)=O	addition of water to the C≡N bond	-74.7
CC(C)(C=O)CC#N + hydrogen cyanide, C#N -> CC(C)(CC#N)C(O)C#N	addition of hydrogen cyanide to the carbonyl group	-58.1
CC(C)(C=O)CC#N + chlorine, ClCl -> CC(C=O)(CCl)CC#N + hydrogen chloride, Cl	chlorination of a saturated carbon	-113.6
CC(C)(C=O)CC#N + hydrogen, [H][H] -> CC(C)(CO)CC#N	hydrogenation of the C=O bond	-76.4
CC(C)(C=O)CC#N + methanol, CO -> COC(O)C(C)(C)CC#N	addition of methanol to the carbonyl group	-52.6
CC(C)(C=O)CC(=O)O -> CC(C)(C)C=O + carbon dioxide, O=C=O	loss of carbon dioxide	-30.8
CC(C)(C=O)CC(=O)O + chlorine, ClCl -> CC(C)(C=O)C(Cl)C(=O)O + hydrogen chloride, Cl	chlorination of a saturated carbon	-103.7
CC(C)(C=O)CC(=O)O + methane, C -> acetic acid, CC(=O)O + CC(C)(C)C=O	exchange of groups with methane	7.3
CC(C)(C=O)CC(=O)O + methylamine, CN -> CNC(=O)CC(C)(C)C=O + water, O	condensation of the acid with methylamine	-34.2
CC(C)(C=O)CC(=O)O + water, O -> CC(C)(CC(=O)O)C(O)O	hydration of the carbonyl group	-27.4
CC(C)(C=O)CC(=O)O + hydrogen peroxide, OO -> CC(C)(CC(=O)O)C(=O)O + water, O	oxidation of the C(=O)-H group with hydrogen peroxide	-368.3
CC(C)(C=O)CC(=O)O + methanol, CO -> COC(O)C(C)(C)CC(=O)O	addition of methanol to the carbonyl group	-47.9
CC(C)(C=O)CC(=O)O + hydrogen cyanide, C#N -> CC(C)(CC(=O)O)C(O)C#N	addition of hydrogen cyanide to the carbonyl group	-57.4
CC(C)(C=O)CC=O + methanol, CO -> COC(O)C(C)(C)CC=O	addition of methanol to the carbonyl group	-58.7
CC(C)(C=O)CC=O + methylamine, CN -> CN=CCC(C)(C)C=O + water, O	imine formation with methylamine	-21.2
CC(C)(C=O)CC=O + water, O -> CC(C)(CC=O)C(O)O	hydration of the carbonyl group	-38.7
CC(C)(C=O)CC=O + hydrogen peroxide, OO -> CC(C)(C=O)CC(=O)O + water, O	oxidation of the C(=O)-H group with hydrogen peroxide	-371.7
CC(C)(C=O)CC=O + hydrogen cyanide, C#N -> CC(C)(CC=O)C(O)C#N	addition of hydrogen cyanide to the carbonyl group	-65.3
CC(C)(C=O)CC=O + methane, C -> ethane, CC + CC(C=O)CC=O	exchange of groups with methane	17.2
CC(C)(C=O)CC=O + chlorine, ClCl -> CC(C)(C=O)C(Cl)C=O + hydrogen chloride, Cl	chlorination of a saturated carbon	-114.7
CC(C)(C=O)CC=O + chlorine, ClCl -> CC(C=O)(CCl)CC=O + hydrogen chloride, Cl	chlorination of a saturated carbon	-118.0